Fish of single atoms of Ca, Ca15, calculated:

Start (Å):
Ca (6.72, -0.02, -0.13); Ca (4.61, 1.11, 0.05); Ca (2.40, 2.23, 0.02); Ca (0.33, 3.15, -0.02); Ca (-1.38, 2.12, -0.08); Ca (-3.25, 0.46, 0.03); Ca (-5.03, -1.07, -0.00); Ca (-6.61, -2.36, -0.00); Ca (-6.66, -0.05, 0.09); Ca (-6.61, 2.33, -0.07); Ca (-4.98, 0.94, 0.02); Ca (-1.48, -1.97, 0.13); Ca (0.43, -3.01, -0.02); Ca (2.45, -2.16, -0.02); Ca (4.56, -1.09, 0.03)

Relaxed: Ca15
Energy released: 60.1 eV, ±2%

Relaxed positions (Å):
Ca (2.94, 3.09, 2.74); Ca (-0.64, 2.07, 2.57); Ca (1.70, 1.97, -0.64); Ca (0.36, 5.19, 0.82); Ca (-0.42, 0.38, -3.48); Ca (-0.94, -0.64, -0.01); Ca (-3.62, -3.24, 0.52); Ca (-6.93, -1.41, -0.01); Ca (-4.12, 0.51, 1.57); Ca (-2.13, 2.80, -0.88); Ca (-3.96, -0.49, -2.15); Ca (-1.29, -3.27, -2.53); Ca (0.22, -3.93, 0.95); Ca (2.19, -1.76, -1.56); Ca (2.15, -0.64, 2.14)

Heated to 2200 K, 1.5 ps at each temperature: Ca14 and Ca

Table of single atoms of Mg and O, Mg18O4:

Start (Å):
Mg -4.56 -3.00 0.01
Mg -2.34 -3.05 -0.05
Mg -0.11 -3.10 -0.11
Mg 1.95 -3.04 -0.01
Mg 4.11 -2.99 0.18
Mg 4.52 -1.14 -0.03
Mg 4.66 0.88 0.10
Mg 4.51 2.94 -0.00
Mg 2.42 2.92 -0.07
Mg 0.22 3.05 -0.01
Mg -1.93 2.97 -0.06
Mg -4.05 3.08 -0.12
Mg -4.50 1.34 0.00
Mg -4.52 -0.82 -0.07
O -4.53 -3.04 -2.28
O -4.61 -3.04 -4.54
Mg -4.52 2.93 -2.21
Mg -4.50 3.08 -4.52
O 4.58 -3.04 -2.32
O 4.61 -3.13 -4.53
Mg 4.54 3.01 -2.28
Mg 4.62 3.10 -4.52

Relaxed: Mg18O4
Energy released: 56.5 eV, ±2%

Relaxed positions (Å):
Mg (-6.12, -3.89, 0.50); Mg (-3.12, -2.66, -1.04); Mg (-0.24, -2.94, -0.74); Mg (2.58, -1.85, -0.82); Mg (5.92, -2.15, -0.22); Mg (4.39, -0.03, -1.76); Mg (6.20, 0.86, 0.47); Mg (5.25, 3.68, 0.59); Mg (3.08, 1.87, -0.21); Mg (0.61, 0.21, -1.42); Mg (-2.27, 0.42, -1.73); Mg (-4.14, 2.90, -0.69); Mg (-6.53, 1.48, 0.36); Mg (-5.29, -1.08, -1.06); O (-4.97, -2.88, -0.47); O (-3.54, -0.92, -1.76); Mg (-5.87, 1.54, -2.71); Mg (-3.60, 0.97, -4.93); O (4.41, -1.86, -1.31); O (2.49, 0.21, -1.09); Mg (5.58, 2.78, -2.04); Mg (5.78, 3.25, -5.35)

Heated to 2200 K, 1.5 ps at each temperature: Mg13O4 and 5 Mg

Wheel of single atoms of Br and K, K15Br11:

Start (Å):
Br (7.66, 2.93, -0.07); Br (6.26, 5.19, -0.07); K (4.25, 7.32, -0.08); Br (1.46, 8.07, 0.01); Br (-1.42, 8.20, -0.05); K (-4.15, 7.29, -0.04); K (-6.25, 5.27, -0.06); K (-7.76, 2.88, 0.04); K (-8.45, -0.03, -0.03); K (-7.73, -2.71, -0.01); K (-6.35, -5.24, 0.09); K (-4.26, -7.23, -0.00); Br (-1.55, -8.02, -0.03); K (1.38, -8.00, -0.02); Br (4.25, -7.32, -0.03); K (6.39, -5.18, 0.00); K (7.74, -2.77, -0.05); Br (-5.64, -0.05, -0.00); K (-2.89, 0.02, 0.06); Br (0.05, -0.05, -0.14); K (2.81, 0.13, 0.05); K (5.72, -0.06, -0.09); Br (0.06, -5.57, -0.12); Br (-0.01, -2.83, -0.10); Br (0.01, 2.67, -0.03); K (0.08, 5.61, 0.12)

Relaxed: K15Br11
Energy released: 2440 kJ/mol, ±2%

Heated to 2200 K, 1.5 ps at each temperature: K14Br11 and K